**Geometry and vibrations (calculated, isolated molecules, Å, at the energy minimum)**

**O=[N+]([O-])c1cc(/C=C/c2nnsn2)c(/C=N/O)cn1, C9H6N6O3S**

25
C9H6N6O3S
C -1.3899 -1.7268 -1.3439
O 2.9705 2.0096 -3.8106
N -0.9808 -0.4649 4.9540
C -0.3020 -0.7672 -1.5234
S -0.7086 1.0861 5.4798
O -3.0523 -2.7716 -0.3725
C 1.6376 0.9664 -2.2240
H -1.6315 -2.3828 -2.1770
C 1.3202 0.8730 -0.8833
O 3.2319 2.5596 -1.7277
N 2.7029 1.9229 -2.6311
C 0.0389 0.8463 1.7909
H 1.8644 1.4568 -0.1591
N -0.2453 1.6844 4.0537
C 0.3141 -0.0166 -0.5024
H 0.3279 1.8458 1.4959
H -0.3072 -1.1563 -3.6377
C 0.1431 -0.5814 -2.8377
C -0.0361 -0.1634 0.9122
H -3.4955 -2.7254 0.4785
H -0.3942 -1.1261 1.2449
C -0.3058 0.6810 3.1940
N 1.0945 0.2723 -3.2003
N -2.0767 -1.7881 -0.2672
N -0.7200 -0.5335 3.6940

Frequencies (harmonic, cm-1): 24, 32, 40, 46, 61, 92, 118, 129, 162, 190, 233, 260, 279, 309, 333, 386, 430, 440, 464, 488, 503, 550, 566, 586, 592, 620, 718, 721, 746, 769, 789, 832, 848, 874, 876, 886, 936, 943, 971, 973, 997, 1008, 1014, 1120, 1188, 1214, 1235, 1286, 1295, 1310, 1322, 1335, 1366, 1379, 1397, 1461, 1480, 1518, 1590, 1614, 1643, 1674, 1692, 3122, 3173, 3194, 3219, 3242, 3830
Zero-point energy: 101.1 kcal/mol
Entropy at 298.15 K (vibrations below 60 cm^-1 counted as 60): 553.5 J/(mol K)
Rotational constants (GHz): 0.469, 0.176, 0.129

**O=[N+]([O-])c1cc(C[C@@H]2CCC[C@@H]3CCCC[C@@H]32)ccn1, C16H22N2O2**

42
C16H22N2O2
C 0.4396 0.5588 -2.9489
H 0.2637 0.5343 2.3801
C 2.5505 0.3134 0.8785
H -2.0904 -4.3400 1.3722
O -4.5028 0.4990 2.2606
H 4.2913 0.8612 -0.2752
H 1.4898 -1.4787 0.4499
H -1.8501 1.2768 -1.5557
C 1.2550 0.0639 -1.7536
H 0.6236 2.2256 -0.0502
H -2.1459 0.4522 2.2643
H -0.8029 1.5002 0.6558
H -0.3722 -0.1506 -3.1359
H 3.1198 -0.1253 1.7014
H -1.4064 2.9479 -1.2568
N -4.5254 -0.7037 2.0254
C 2.5714 0.8233 -1.5853
H 2.3796 1.8882 -1.4349
C -0.9975 1.9528 -1.4364
C 0.4621 -0.4813 2.0346
H -0.4386 -0.5708 -0.6201
C -2.0613 -0.6031 2.0606
H 0.0790 -3.1648 1.5929
C -0.8300 -1.2397 1.9371
C -3.2001 -1.3775 1.9106
H -0.7836 2.2221 -3.5681
H 3.1531 0.7399 -2.5060
C -0.1726 1.5001 -0.2347
C -0.8462 -2.6128 1.6885
O -5.5247 -1.3751 1.8791
C 3.3732 0.2865 -0.4049
H 2.3427 1.3495 1.1613
C 1.2348 -0.4429 0.7089
C 0.4125 0.1048 -0.4673
H 1.0669 0.5651 -3.8432
N -3.2434 -2.6666 1.6680
C -0.1668 1.9391 -2.7140
C -2.0586 -3.2763 1.5648
H 3.6725 -0.7449 -0.6148
H 0.6252 2.6887 -2.6399
H 1.0973 -0.9537 2.7877
H 1.5162 -0.9855 -1.9361

Frequencies (harmonic, cm-1): 11, 18, 34, 61, 114, 138, 165, 174, 178, 217, 248, 268, 294, 322, 355, 362, 373, 406, 424, 437, 456, 472, 520, 534, 564, 580, 605, 618, 714, 731, 762, 775, 811, 830, 838, 855, 867, 869, 885, 906, 913, 925, 938, 957, 970, 996, 998, 1010, 1012, 1041, 1049, 1065, 1088, 1101, 1111, 1114, 1121, 1142, 1149, 1167, 1179, 1192, 1228, 1251, 1255, 1271, 1285, 1291, 1295, 1312, 1324, 1327, 1340, 1344, 1362, 1366, 1371, 1379, 1381, 1386, 1389, 1391, 1400, 1412, 1418, 1435, 1484, 1489, 1491, 1496, 1496, 1500, 1507, 1512, 1516, 1602, 1615, 1662, 2983, 2987, 2998, 3016, 3017, 3019, 3021, 3028, 3033, 3036, 3039, 3064, 3064, 3070, 3076, 3078, 3079, 3086, 3090, 3182, 3198, 3234
Zero-point energy: 228.8 kcal/mol
Entropy at 298.15 K (vibrations below 60 cm^-1 counted as 60): 549.1 J/(mol K)
Rotational constants (GHz): 0.585, 0.202, 0.174

**O=[N+]([O-])c1cc(C[C@@H]2CCC[C@@H]3CCCC[C@H]32)ccn1, C16H22N2O2**

42
C16H22N2O2
C -3.0446 -0.3624 -2.1965
H -2.5075 1.4923 2.0546
H -0.6079 -1.9358 -4.0685
C 2.2578 -0.7530 2.8461
C -0.7882 0.3348 1.4588
H -1.5639 2.2095 0.7613
C -0.9377 -0.6903 -0.8386
H 3.2548 -0.4287 4.7275
C -2.1096 0.2505 -1.1585
H -3.5063 -1.2583 -1.7669
C -1.1598 -1.6870 -3.1610
H 0.3977 0.8708 -0.2411
C -0.0072 -0.0487 0.2023
O 5.3821 2.9282 2.4840
C 2.9122 0.7639 1.1351
H -0.1230 0.8051 2.1851
H -3.6818 1.3225 -0.1544
C 3.1422 -0.1053 3.7016
O 4.4322 2.8974 0.5349
C 2.1283 -0.3203 1.5294
N 3.8934 0.9323 3.3305
H 0.7968 -1.8937 0.9808
H -1.5672 -2.6249 -2.7710
N 4.5969 2.4797 1.6753
H 0.2695 -0.1985 -2.5459
H -2.9946 -1.1930 -4.1907
H -3.8559 0.3369 -2.4110
H 1.7330 -1.2126 -0.3427
H 1.6749 -1.5887 3.2080
C -2.8710 0.6376 0.1033
H -1.3615 -1.6010 -0.3888
H 2.8799 1.1648 0.1343
C -1.9536 1.2615 1.1436
H -3.3374 -0.2613 0.5211
C 1.1771 -0.9596 0.5596
C 3.7515 1.3208 2.0819
H -1.1682 -0.5822 1.9247
H -1.6788 1.1649 -1.5907
C -2.3085 -0.7389 -3.4744
H 0.5787 -1.8075 -1.9139
C -0.2132 -1.0885 -2.1256
H -1.9118 0.1667 -3.9432

Frequencies (harmonic, cm-1): 18, 21, 28, 56, 77, 130, 155, 164, 171, 213, 233, 272, 306, 339, 348, 358, 395, 401, 406, 428, 440, 462, 495, 523, 534, 543, 564, 624, 715, 732, 774, 787, 821, 837, 840, 850, 862, 873, 888, 901, 925, 932, 942, 954, 978, 995, 1011, 1011, 1027, 1047, 1063, 1080, 1084, 1105, 1114, 1120, 1130, 1141, 1150, 1168, 1175, 1209, 1221, 1253, 1258, 1265, 1282, 1294, 1306, 1308, 1319, 1322, 1334, 1340, 1357, 1372, 1376, 1380, 1381, 1382, 1389, 1392, 1395, 1401, 1405, 1436, 1484, 1488, 1490, 1493, 1494, 1495, 1503, 1507, 1515, 1602, 1612, 1662, 2959, 2973, 2988, 3003, 3005, 3006, 3011, 3017, 3022, 3023, 3038, 3060, 3066, 3071, 3074, 3076, 3078, 3080, 3101, 3183, 3199, 3229
Zero-point energy: 228.3 kcal/mol
Entropy at 298.15 K (vibrations below 60 cm^-1 counted as 60): 556.9 J/(mol K)
Rotational constants (GHz): 0.681, 0.153, 0.146